## Bonds broken and formed (computed, isolated molecules, 298.15 K, bond dissociation enthalpies in kJ/mol, machine-learned potential, ±2 kJ/mol)

C=CC1NC1C1CCC1 + Br (hydrogen bromide) → C=CBr + C1CC(C2CN2)C1: ΔH 42.5 kJ/mol
  broken: C-C in C=CC1NC1C1CCC1 449.9, Br-H in Br (hydrogen bromide) 364.7
  formed: C-Br in C=CBr 333.9, C-H in C1CC(C2CN2)C1 438.2